## Isomers, computed (isolated molecules, 298.15 K, ±0.011 eV)

### C9H14N4S2

isomer: ΔH relative to the lowest isomer listed (eV)
CC(C)(CN)c1nsc(/C=N\[C@H]2CS2)n1: 0.173
CC(C)(CN)c1nsc(/C=N/[C@H]2CS2)n1: 0.000

### C7H10N2O3

O=C[C@H](O)[C@@H](CO)c1ccn[nH]1: 0.000
O=C[C@H](O)[C@H](CO)c1ccn[nH]1: 0.023

### C17H30OS

OC[C@H]1CC[C@H]2CCSC[C@@H]2[C@@H]1CC1CCCCC1: 0.266
OC[C@H]1CC[C@H]2CCSC[C@H]2[C@@H]1CC1CCCCC1: 0.166
OC[C@H]1CC[C@H]2CCSC[C@@H]2[C@H]1CC1CCCCC1: 0.000
OC[C@H]1CC[C@H]2CCSC[C@H]2[C@H]1CC1CCCCC1: 0.326